**Calculated enthalpies of homolysis (gas phase, 298.15 K, some bonds left out, machine-learned potential, ±0.4 kcal/mol)**

CCC(F)Br

bond: radicals formed; enthalpy of homolysis (kcal/mol)
- C-F: CC[CH]Br + [F]; 112.0
- C-H: [CH2]CC(F)Br + [H]; 101.9
- C-H: CC[C](F)Br + [H]; 98.4
- C-H: C[CH]C(F)Br + [H]; 97.3
- C-C: [CH2]C + F[CH]Br; 92.7
- C-C: [CH3] + [CH2]C(F)Br; 89.5
- C-Br: CC[CH]F + [Br]; 70.9

COOCCCC#N

- C-C: [CH2]CCOOC + [C]#N; 121.7
- C-H: COOC[CH]CC#N + [H]; 101.5
- C-H: COOCC[CH]C#N + [H]; 93.7
- C-C: [CH2]COOC + [CH2]C#N; 85.3
- C-O: CO[O] + [CH2]CCC#N; 69.9
- C-O: [CH3] + N#CCCCO[O]; 67.7
- O-O: C[O] + N#CCCC[O]; 39.1